**Proton affinities, computed (gas phase, 298.15 K, ±0.6 kcal/mol)**

**FC(F)(F)c1ncccc1Cl**

ion formed: atom, proton affinity (kcal/mol)
FC(F)(F)c1[nH+]cccc1Cl: N, 209.3

**FCc1ccccn1 (2-fluoromethylpyridine)**

FCc1cccc[nH+]1: N, 221.8

**FCc1cccnc1-c1ccccc1**

FCc1ccc[nH+]c1-c1ccccc1: N, 227.2

**FCc1ncccc1-c1ccncc1**

FCc1ncccc1-c1cc[nH+]cc1: N, 225.6
FCc1[nH+]cccc1-c1ccncc1: N, 222.8

**FCc1ncccc1Cc1ccccc1**

FCc1[nH+]cccc1Cc1ccccc1: N, 228.7

**Fc1ccc(-c2ccccn2)cc1 (2-(4-fluorophenyl)pyridine)**

Fc1ccc(-c2cccc[nH+]2)cc1: N, 226.0

**Fc1ccc(-c2cccnc2)cc1 (3-(4-fluorophenyl)pyridine)**

Fc1ccc(-c2ccc[nH+]c2)cc1: N, 224.5

**Fc1cccnc1C(F)(F)F**

Fc1ccc[nH+]c1C(F)(F)F: N, 207.4

**Fc1ncccc1Cc1ccccc1**

Fc1[nH+]cccc1Cc1ccccc1: N, 216.8

**N#CCc1cccnc1 (3-cyanomethylpyridine)**

N#CCc1ccc[nH+]c1: N, 218.1
[NH+]#CCc1cccnc1: N, 187.7

**N#CCc1cccnc1C(F)F**

N#CCc1ccc[nH+]c1C(F)F: N, 210.9
[NH+]#CCc1cccnc1C(F)F: N, 190.3

**N#CCc1ncccc1-c1ccccc1**

N#CCc1[nH+]cccc1-c1ccccc1: N, 222.7
[NH+]#CCc1ncccc1-c1ccccc1: N, 198.5